Reaction enthalpies from bond strengths, calculated (isolated molecules, 298.15 K, bond dissociation enthalpies in kJ/mol, machine-learned potential, ±2 kJ/mol)

CCCN=CCCN + ClCl → NCl + CCCN=CCCCl: ΔH -4.2 kJ/mol
  broken: N-C in CCCN=CCCN 366.5, Cl-Cl in ClCl 242.0
  formed: N-Cl in NCl 256.4, C-Cl in CCCN=CCCCl 356.3

O=P(O)(O)C1CCCC1CO + ClCl → O=P(O)(O)C1CC(Cl)CC1CO + Cl: ΔH -128.0 kJ/mol
  broken: C-H in O=P(O)(O)C1CCCC1CO 404.3, Cl-Cl in ClCl 242.0
  formed: C-Cl in O=P(O)(O)C1CC(Cl)CC1CO 343.2, H-Cl in Cl 431.1

CC(C)c1cccc(OCF)c1 + C → COCF + CC(C)c1ccccc1: ΔH 36.2 kJ/mol
  broken: O-C in CC(C)c1cccc(OCF)c1 412.3, C-H in C 438.0
  formed: O-C in COCF 344.1, C-H in CC(C)c1ccccc1 470.0